Electron affinities of radicals, computed (isolated molecules, 298.15 K, from a machine-learned potential, ±1.9 kJ/mol):

| radical | anion | electron affinity (kJ/mol) |
| --- | --- | --- |
| [S]C1C=CC2=CC=CC21 | [S-]C1C=CC2=CC=CC21 | 229 |
| [C]#CC1C2CC12 | [C-]#CC1C2CC12 | 289 |